Effects of one substituent, calculated (isolated molecules, 298.15 K, ±0.5 kcal/mol)

Bond dissociation enthalpy

{"substituent": "tert-butyl", "molecule": "CSc1cccnc1C(C)(C)C", "product": "CSc1[c]ccnc1C(C)(C)C + [H]", "bond_dissociation_enthalpy_kcal_per_mol": 109.8}
{"substituent": "hydroxymethyl", "molecule": "CSc1cccnc1CO", "product": "CSc1[c]ccnc1CO + [H]", "bond_dissociation_enthalpy_kcal_per_mol": 110.4}
{"substituent": "dimethylamino", "molecule": "CSc1cccnc1N(C)C", "product": "CSc1[c]ccnc1N(C)C + [H]", "bond_dissociation_enthalpy_kcal_per_mol": 112.3}
{"substituent": "methoxycarbonyl", "molecule": "COC(=O)c1ncccc1SC", "product": "COC(=O)c1ncc[c]c1SC + [H]", "bond_dissociation_enthalpy_kcal_per_mol": 113.0}
{"substituent": "carboxy", "molecule": "CSc1cccnc1C(=O)O", "product": "CSc1[c]ccnc1C(=O)O + [H]", "bond_dissociation_enthalpy_kcal_per_mol": 113.4}

{"substituent": "chloro", "molecule": "NCC(O)CCl", "product": "[NH]CC(O)CCl + [H]", "bond_dissociation_enthalpy_kcal_per_mol": 100.2}
{"substituent": "benzyl", "molecule": "NCC(O)CCc1ccccc1", "product": "[NH]CC(O)CCc1ccccc1 + [H]", "bond_dissociation_enthalpy_kcal_per_mol": 100.4}
{"substituent": "propargyl", "molecule": "C#CCCC(O)CN", "product": "C#CCCC(O)C[NH] + [H]", "bond_dissociation_enthalpy_kcal_per_mol": 100.4}
{"substituent": "4-(trifluoromethyl)phenyl", "molecule": "NCC(O)Cc1ccc(C(F)(F)F)cc1", "product": "[NH]CC(O)Cc1ccc(C(F)(F)F)cc1 + [H]", "bond_dissociation_enthalpy_kcal_per_mol": 100.6}
{"substituent": "methoxycarbonyl", "molecule": "COC(=O)CC(O)CN", "product": "COC(=O)CC(O)C[NH] + [H]", "bond_dissociation_enthalpy_kcal_per_mol": 100.9}

Deprotonation enthalpy

{"substituent": "2-thienyl", "molecule": "O=C(O)N(c1ccc(F)cc1)c1cccs1", "product": "O=C([O-])N(c1ccc(F)cc1)c1cccs1", "deprotonation_enthalpy_kcal_per_mol": 328.1}
{"substituent": "hydroxymethyl", "molecule": "O=C(O)N(CO)c1ccc(F)cc1", "product": "O=C([O-])N(CO)c1ccc(F)cc1", "deprotonation_enthalpy_kcal_per_mol": 329.0}
{"substituent": "oxiranyl", "molecule": "O=C(O)N(c1ccc(F)cc1)C1CO1", "product": "O=C([O-])N(c1ccc(F)cc1)C1CO1", "deprotonation_enthalpy_kcal_per_mol": 331.4}
{"substituent": "H", "molecule": "O=C(O)Nc1ccc(F)cc1", "product": "O=C([O-])Nc1ccc(F)cc1", "deprotonation_enthalpy_kcal_per_mol": 334.9}
{"substituent": "ethyl", "molecule": "CCN(C(=O)O)c1ccc(F)cc1", "product": "CCN(C(=O)[O-])c1ccc(F)cc1", "deprotonation_enthalpy_kcal_per_mol": 335.6}